Reaction enthalpies from bond strengths, calculated (gas phase, 298.15 K, bond dissociation enthalpies in kJ/mol, ±2 kJ/mol)

FC(F)(F)OCSc1nnsn1 + CCl -> COC(F)(F)F + ClCSc1nnsn1; broken O-C in FC(F)(F)OCSc1nnsn1 369.1, C-Cl in CCl 349.7; formed O-C in COC(F)(F)F 406.9, C-Cl in ClCSc1nnsn1 313.1; ΔH 718.8 - 720.0 = -1.2 kJ/mol